Calculated electron affinities of radicals (gas phase, 298.15 K, ±0.5 kcal/mol):

radical	anion	electron affinity (kcal/mol)
O=C1C=C([S])C(=O)O1	O=C1C=C([S-])C(=O)O1	86.7